Geometry and vibrations, calculated (gas phase, Å, at the energy minimum)

**Cc1ccc(C(C)(C)C)cc1F, C11H15F**

27
Cc1ccc(C(C)(C)C)cc1F C11H15F
H 1.389 -1.284 -2.177
F -0.939 -1.616 2.935
C 0.858 0.215 4.048
C 0.566 0.146 2.580
C -0.047 -0.032 -0.196
H 1.661 0.454 -2.304
C -0.360 -0.091 -1.687
H 1.230 -0.739 4.420
H -1.197 1.219 -3.193
H 1.873 1.731 1.991
H -1.895 1.441 -1.583
C -0.333 -0.775 2.070
C -0.971 1.244 -2.126
C 1.162 0.992 1.645
C 0.933 -0.338 -2.472
H 1.353 1.589 -0.391
H 0.719 -0.378 -3.540
H -0.954 -2.185 -1.744
C -0.650 -0.885 0.728
H 1.604 0.980 4.251
H -1.366 -1.637 0.434
H -1.525 -1.215 -3.100
C 0.865 0.908 0.292
H -2.304 -1.062 -1.527
C -1.345 -1.207 -2.025
H -0.288 2.073 -1.944
H -0.042 0.451 4.615

Harmonic vibrations (cm^-1): 43, 88, 94, 189, 196, 237, 263, 267, 277, 286, 332, 338, 352, 408, 411, 472, 486, 530, 565, 648, 676, 727, 776, 834, 836, 892, 941, 946, 957, 962, 971, 1016, 1050, 1054, 1066, 1113, 1158, 1221, 1239, 1246, 1257, 1303, 1318, 1332, 1400, 1400, 1421, 1430, 1447, 1487, 1490, 1490, 1495, 1502, 1509, 1513, 1526, 1552, 1623, 1675, 3028, 3030, 3034, 3046, 3104, 3106, 3110, 3112, 3112, 3116, 3119, 3135, 3174, 3194, 3221
Zero-point energy: 145.8 kcal/mol
Entropy at 298.15 K (vibrations below 60 cm^-1 counted as 60): 449.7 J/(mol K)
Rotational constants (GHz): 1.853, 0.570, 0.483

**CS(=O)(=O)c1ncncc1O[C@]1(O)CCCC[C@H]1F, C11H15FN2O4S**

34
CS(=O)(=O)c1ncncc1O[C@]1(O)CCCC[C@H]1F C11H15FN2O4S
O -0.235 -0.455 0.120
H 1.674 0.251 -4.766
H -1.257 1.136 2.025
N -3.380 0.801 -1.198
H 2.572 -2.017 2.221
C 1.605 -1.568 1.996
S 0.780 -0.036 -2.690
F 0.382 1.502 3.105
C 0.680 0.459 -4.374
H 1.249 1.604 -0.344
H -3.695 1.409 -3.140
H 2.335 -0.381 0.324
C -2.472 0.331 -0.344
C -0.857 0.327 -2.053
C -2.968 1.019 -2.443
N -1.744 0.792 -2.922
H -1.155 -1.315 2.377
H 1.383 -0.753 3.976
C 1.820 -0.241 1.274
C 0.806 -1.365 3.280
H 0.451 1.517 -4.430
O 1.714 0.841 -2.029
H 2.414 0.434 1.892
H -1.066 -0.471 3.922
H -0.072 -0.136 -4.880
H 0.623 -2.322 3.768
C -1.153 0.083 -0.715
C 0.507 0.465 0.999
C -0.526 -0.674 2.997
H 1.076 -2.255 1.333
C -0.318 0.639 2.271
O 0.642 1.698 0.406
O 0.983 -1.450 -2.628
H -2.798 0.129 0.669

Harmonic vibrations (cm^-1): 32, 55, 67, 75, 103, 137, 147, 163, 206, 214, 229, 249, 262, 300, 327, 337, 358, 364, 394, 416, 441, 452, 470, 516, 520, 556, 563, 600, 632, 646, 677, 701, 747, 783, 796, 810, 846, 872, 905, 926, 941, 952, 979, 981, 991, 997, 1024, 1064, 1092, 1127, 1144, 1158, 1172, 1172, 1189, 1196, 1218, 1233, 1252, 1285, 1311, 1327, 1354, 1356, 1363, 1371, 1380, 1392, 1397, 1421, 1435, 1449, 1455, 1458, 1469, 1481, 1490, 1498, 1508, 1585, 1607, 3046, 3050, 3052, 3057, 3070, 3076, 3091, 3098, 3105, 3114, 3176, 3183, 3199, 3208, 3680
Zero-point energy: 167.8 kcal/mol
Entropy at 298.15 K (vibrations below 60 cm^-1 counted as 60): 552.4 J/(mol K)
Rotational constants (GHz): 0.588, 0.277, 0.225

**O[C@H]1N[C@H]1c1ccco1, C6H7NO2**

16
O[C@H]1N[C@H]1c1ccco1 C6H7NO2
H 0.203 0.125 -3.544
C 0.022 -1.108 0.727
H -0.773 -1.304 2.630
H -1.367 1.493 0.250
C -0.776 1.319 -1.930
C -0.881 0.958 -0.546
C -0.106 0.308 -2.532
H -0.046 -2.173 0.547
O 1.673 0.538 1.668
N -0.452 -0.564 2.018
C -0.266 -0.247 -0.424
H 1.556 -1.379 2.304
H 1.173 1.128 1.093
H -1.153 2.205 -2.408
C 0.973 -0.641 1.772
O 0.220 -0.657 -1.628

Harmonic vibrations (cm^-1): 64, 103, 190, 258, 329, 427, 514, 556, 611, 653, 740, 758, 829, 838, 882, 885, 901, 928, 965, 1021, 1057, 1090, 1109, 1161, 1172, 1183, 1236, 1251, 1263, 1360, 1391, 1441, 1487, 1554, 1646, 3158, 3193, 3261, 3273, 3294, 3542, 3773
Zero-point energy: 79.1 kcal/mol
Entropy at 298.15 K (vibrations below 60 cm^-1 counted as 60): 363.5 J/(mol K)
Rotational constants (GHz): 3.815, 1.131, 1.108

**O[C@H]1N[C@@H]1c1ccco1, C6H7NO2**

16
O[C@H]1N[C@@H]1c1ccco1 C6H7NO2
O 1.182 -0.088 -0.569
H -1.370 -0.300 3.415
H 0.514 0.817 -3.637
C -0.648 0.410 -1.746
H -1.679 0.576 -2.001
H 0.847 0.526 1.978
C 1.570 0.221 -1.839
C 0.497 0.535 -2.600
C -0.176 0.036 -0.530
H 2.625 0.167 -2.032
H 0.586 -1.672 1.239
H -1.900 -0.191 0.740
O -0.820 0.449 3.167
N -0.278 -1.312 1.630
C -0.821 -0.239 0.754
C -0.130 0.066 2.031

Harmonic vibrations (cm^-1): 61, 114, 156, 246, 316, 368, 415, 526, 606, 685, 731, 744, 809, 843, 878, 897, 910, 941, 1020, 1031, 1051, 1093, 1105, 1146, 1183, 1213, 1238, 1286, 1293, 1320, 1380, 1422, 1463, 1558, 1651, 3182, 3186, 3262, 3272, 3295, 3521, 3819
Zero-point energy: 79.0 kcal/mol
Entropy at 298.15 K (vibrations below 60 cm^-1 counted as 60): 367.7 J/(mol K)
Rotational constants (GHz): 5.114, 0.960, 0.901

**CS[C@H]1C[C@@]2(F)NCS[C@@]12S(=O)(=O)c1cc(F)nc([Si](C)(C)C)c1, C14H20F2N2O2S3Si**

44
CS[C@H]1C[C@@]2(F)NCS[C@@]12S(=O)(=O)c1cc(F)nc([Si](C)(C)C)c1 C14H20F2N2O2S3Si
C 0.328 1.915 2.512
C 0.734 2.390 0.315
C 2.210 4.924 -0.435
H 3.176 4.420 -0.386
H 1.218 0.704 -0.945
S -1.198 -5.112 0.251
C 0.953 1.042 0.045
H 2.233 2.439 -2.578
N 0.412 2.809 1.566
F 0.021 2.370 3.728
C -0.778 4.630 -1.048
H 0.512 2.255 -2.927
H -3.854 -1.755 0.697
C -2.851 -1.470 0.398
Si 0.865 3.758 -0.982
H -1.567 3.961 -1.394
H 0.472 -5.701 1.871
F -0.724 -0.798 -1.534
O 1.554 -2.184 2.036
H -1.052 4.994 -0.057
C -0.104 -3.781 -0.212
S -1.647 -2.079 1.667
O 1.990 -1.699 -0.364
S 1.151 -1.591 0.794
H 0.455 -0.135 3.200
H -2.772 -0.388 0.333
C -0.420 -3.239 -1.628
H 0.930 -4.079 -0.057
N -2.487 -2.074 -0.862
H -1.062 -3.848 -2.261
H -0.740 5.485 -1.726
H -0.720 -4.559 2.545
H 1.984 5.320 0.556
H -2.784 -3.043 -0.874
C 0.527 0.546 2.367
H 2.302 5.764 -1.125
H 0.491 -2.963 -2.151
H 1.357 3.727 -3.399
C 1.279 2.967 -2.620
C -1.070 -2.013 -1.005
C -0.427 -2.340 0.385
C 0.836 0.125 1.087
H -1.154 -6.264 2.308
C -0.580 -5.430 1.911

Harmonic vibrations (cm^-1): 16, 20, 33, 44, 63, 78, 87, 103, 123, 138, 142, 146, 152, 162, 168, 177, 183, 186, 193, 197, 212, 223, 231, 245, 255, 255, 268, 290, 312, 318, 350, 397, 416, 451, 492, 515, 519, 529, 563, 575, 598, 616, 635, 658, 664, 682, 707, 709, 710, 730, 743, 759, 770, 779, 783, 808, 860, 868, 869, 877, 891, 895, 919, 959, 964, 968, 977, 983, 995, 1001, 1020, 1075, 1100, 1112, 1116, 1158, 1180, 1199, 1236, 1242, 1245, 1269, 1271, 1287, 1289, 1297, 1303, 1308, 1316, 1359, 1370, 1418, 1438, 1456, 1461, 1462, 1468, 1471, 1472, 1476, 1479, 1484, 1496, 1512, 1604, 1618, 3026, 3030, 3030, 3050, 3085, 3092, 3108, 3109, 3110, 3113, 3114, 3120, 3121, 3144, 3153, 3162, 3164, 3225, 3235, 3528
Zero-point energy: 207.3 kcal/mol
Entropy at 298.15 K (vibrations below 60 cm^-1 counted as 60): 731.4 J/(mol K)
Rotational constants (GHz): 0.350, 0.115, 0.106